Calculated positions (Å), relaxed positions (Å), forces (eV/Å, ±0.009) and work on the way back, half of force times distance (eV), a distorted molecule. Atoms in the order of the SMILES, hydrogens last

**C=C(/C=C/F)c1ccco1**

C1: at (-1.479, -1.252, 0.521); relaxed (-1.545, -1.301, 0.604); force (-14.476, -5.368, 7.271); work (0.911)
C2: at (-0.469, -0.913, 0.008); relaxed (-0.444, -0.775, 0.044); force (8.626, 8.136, -0.745); work (0.656)
C3: at (0.214, -1.470, -1.023); relaxed (0.294, -1.456, -1.031); force (7.077, 1.010, 2.540); work (0.280)
C4: at (-0.262, -1.937, -2.042); relaxed (-0.330, -2.013, -2.061); force (-7.260, -4.614, -8.459); work (0.503)
F5: at (0.385, -2.546, -3.121); relaxed (0.347, -2.666, -3.017); force (-0.399, 1.175, 1.881); work (0.035)
C6: at (0.110, 0.374, 0.505); relaxed (0.103, 0.503, 0.469); force (1.953, 5.139, 0.485); work (0.316)
C7: at (1.054, 1.308, 0.000); relaxed (1.116, 1.271, -0.022); force (2.665, -1.115, -0.906); work (0.113)
C8: at (1.334, 2.454, 0.814); relaxed (1.193, 2.425, 0.817); force (-13.553, -11.237, 3.236); work (1.123)
C9: at (0.121, 2.295, 1.881); relaxed (0.223, 2.271, 1.750); force (8.798, -5.135, -12.456); work (1.326)
O10: at (-0.375, 1.138, 1.635); relaxed (-0.451, 1.108, 1.557); force (-3.041, -3.656, 0.147); work (0.165)
H11: at (-1.866, -2.315, 0.303); relaxed (-1.893, -2.281, 0.312); force (0.194, 1.835, 0.306); work (0.030)
H12: at (-2.185, -0.603, 1.308); relaxed (-2.089, -0.768, 1.368); force (2.382, -1.852, -2.148); work (0.203)
H13: at (1.292, -1.405, -1.037); relaxed (1.375, -1.491, -0.991); force (0.352, -0.024, 0.376); work (0.024)
H14: at (-1.458, -2.025, -2.201); relaxed (-1.395, -1.994, -2.238); force (3.018, 0.247, 0.163); work (0.096)
H15: at (1.785, 1.057, -0.842); relaxed (1.720, 1.046, -0.883); force (-1.435, 0.266, 1.052); work (0.024)
H16: at (1.888, 3.145, 0.817); relaxed (1.875, 3.253, 0.737); force (7.818, 9.400, -0.592); work (0.480)
H17: at (-0.046, 2.889, 2.548); relaxed (-0.101, 2.867, 2.584); force (-2.720, 5.791, 7.852); work (0.152)

Sum of the work: 6.437 eV. Energy above the relaxed shape: 6.361 eV